Interaction energies (calculated, isolated molecules, molecules kept rigid in the shapes that they have in contact, zero with the same shapes far apart, ±0.4 kJ/mol)

CN(C)CBr and acetonitrile, CC#N, Br···C:

distance (Å)	interaction energy (kJ/mol)
3.28	-17.1
3.48	-24.5
3.68	-26.2
3.88	-25.1
4.08	-22.8
4.38	-18.7
4.68	-15.0
5.18	-10.2
5.68	-7.0
6.68	-3.6
7.68	-2.1
9.68	-0.9

C=C(C)CC=N and methylamine, CN, H···N:

distance (Å)	interaction energy (kJ/mol)
1.77	-7.1
1.97	-16.6
2.17	-18.8
2.37	-17.7
2.57	-15.4
2.87	-11.8
3.17	-8.8
3.67	-5.3
4.17	-3.3
5.17	-1.5
6.17	-0.8
8.17	-0.3

CC#C/C=N/C and ethylene oxide, C1CO1, C···O:

distance (Å)	interaction energy (kJ/mol)
2.88	-11.8
3.08	-20.3
3.28	-22.1
3.48	-21.1
3.68	-18.9
3.98	-15.1
4.28	-11.8
4.78	-7.6
5.28	-4.9
6.28	-2.0
7.28	-0.9
9.28	-0.2

methylphosphine, CP and acrolein, C=CC=O, P···O:

distance (Å)	interaction energy (kJ/mol)
3.01	-9.2
3.21	-12.9
3.41	-13.8
3.61	-13.3
3.81	-12.0
4.11	-9.8
4.41	-7.7
4.91	-5.0
5.41	-3.3
6.41	-1.5
7.41	-0.8
9.41	-0.3